# Computed conformers (isolated molecules, atoms numbered as in the SMILES, hydrogens last, ±0.4 kJ/mol)

## CC(=O)N[C@@H]1CCOC[C@@H](C(F)(F)F)C1

conformer: shape | energy above the lowest (kJ/mol)
1: C1-C2-N4-C5 179°; C2-N4-C5-C6 -118°; C9-C10-C11-F12 180°; hydrogen bond N4-H···O8 2.28 Å | 0.00
2: C1-C2-N4-C5 -178°; C2-N4-C5-C6 -152°; C9-C10-C11-F12 -173° | 4.15
3: C1-C2-N4-C5 -175°; C2-N4-C5-C6 -154°; C9-C10-C11-F12 66° | 4.31
4: C1-C2-N4-C5 178°; C2-N4-C5-C6 -75°; C9-C10-C11-F12 69° | 7.16
5: C1-C2-N4-C5 -176°; C2-N4-C5-C6 -163°; C9-C10-C11-F12 -54° | 10.70

## CC(=O)N[C@@H]1CCOC[C@H](C(F)(F)F)C1

1: C1-C2-N4-C5 -176°; C2-N4-C5-C6 -155°; C9-C10-C11-F12 51° | 0.00
2: C1-C2-N4-C5 175°; C2-N4-C5-C6 -77°; C9-C10-C11-F12 171° | 0.79
3: C1-C2-N4-C5 179°; C2-N4-C5-C6 -75°; C9-C10-C11-F12 55° | 6.53
4: C1-C2-N4-C5 176°; C2-N4-C5-C6 59°; C9-C10-C11-F12 60° | 7.78
5: C1-C2-N4-C5 180°; C2-N4-C5-C6 59°; C9-C10-C11-F12 176° | 7.86

## O=S(=O)(Nc1ncc2c(CCO)nccc2n1)c1ccccc1

1: O1-S2-N4-C5 179°; S2-N4-C5-N6 -175°; C8-C9-C10-C11 172°; C9-C10-C11-O12 66°; C10-C11-O12-H30 -66°; hydrogen bond O12-H···N13 2.11 Å | 0.00
2: O1-S2-N4-C5 46°; S2-N4-C5-N6 -173°; C8-C9-C10-C11 172°; C9-C10-C11-O12 66°; C10-C11-O12-H30 -66°; hydrogen bond O12-H···N13 2.10 Å | 0.03
3: O1-S2-N4-C5 -52°; S2-N4-C5-N6 -179°; C8-C9-C10-C11 170°; C9-C10-C11-O12 66°; C10-C11-O12-H30 -65°; hydrogen bond O12-H···N13 2.10 Å | 0.32
4: O1-S2-N4-C5 -173°; S2-N4-C5-N6 -15°; C8-C9-C10-C11 173°; C9-C10-C11-O12 65°; C10-C11-O12-H30 -66°; hydrogen bond O12-H···N13 2.11 Å | 2.64
5: O1-S2-N4-C5 39°; S2-N4-C5-N6 19°; C8-C9-C10-C11 91°; C9-C10-C11-O12 -67°; C10-C11-O12-H30 173° | 9.31